Reaction enthalpies from bond strengths (computed, isolated molecules, 298.15 K, bond dissociation enthalpies in kcal/mol, machine-learned potential, ±0.5 kcal/mol)

C#CCNC(=S)NC(C)(C)C + F -> C#CF + CNC(=S)NC(C)(C)C; broken C-C in C#CCNC(=S)NC(C)(C)C 114.4, F-H in F 136.3; formed C-F in C#CF 129.6, C-H in CNC(=S)NC(C)(C)C 91.8; ΔH 250.7 - 221.4 = 29.3 kcal/mol

N#CC(O)C(=O)OCC(F)(F)F + [H][H] -> N#CC(O)C=O + OCC(F)(F)F; broken C-O in N#CC(O)C(=O)OCC(F)(F)F 101.1, H-H in [H][H] 104.1; formed C-H in N#CC(O)C=O 93.2, O-H in OCC(F)(F)F 107.5; ΔH 205.2 - 200.7 = 4.5 kcal/mol

N#CCC(O)CO + F -> OCC(O)CF + C#N; broken C-C in N#CCC(O)CO 121.5, F-H in F 136.3; formed C-F in OCC(O)CF 113.3, C-H in C#N 126.3; ΔH 257.8 - 239.6 = 18.2 kcal/mol

CSC(C)CC#N + CCl -> CC#N + CSC(C)CCl; broken C-C in CSC(C)CC#N 119.9, C-Cl in CCl 83.6; formed C-C in CC#N 122.3, C-Cl in CSC(C)CCl 84.3; ΔH 203.5 - 206.6 = -3.1 kcal/mol

c1ccc(-c2ccco2)cc1 + ClCl -> Clc1cccc(-c2ccco2)c1 + Cl; broken C-H in c1ccc(-c2ccco2)cc1 112.7, Cl-Cl in ClCl 57.8; formed C-Cl in Clc1cccc(-c2ccco2)c1 96.9, H-Cl in Cl 103.0; ΔH 170.5 - 199.9 = -29.4 kcal/mol